## Calculated geometry of CS[C@H](c1ccns1)c1cc([N+](=O)[O-])ccc1C, C12H12N2O2S2 (gas phase, Å, at the energy minimum)

30
CS[C@H](c1ccns1)c1cc([N+](=O)[O-])ccc1C C12H12N2O2S2
C 0.96 -2.72 -1.79
S -0.17 2.18 -0.79
O 3.56 -1.99 0.51
H -0.93 3.56 1.04
H 1.39 -3.58 -2.28
N 2.96 -2.59 -0.37
H -1.77 0.70 0.16
H 1.70 -0.53 0.68
O 3.38 -3.59 -0.95
C -0.68 0.74 0.20
C -2.18 -0.58 -1.95
H -0.84 -2.69 -2.95
C 0.81 1.33 3.61
H -2.52 -1.12 -2.83
C -0.11 -0.48 -0.48
H -0.99 4.38 -0.53
C 1.64 -2.08 -0.77
C -1.19 3.45 -0.01
H -2.25 3.20 -0.11
C -0.27 0.87 1.64
C -0.28 -2.21 -2.16
N -0.19 0.64 4.12
S -1.18 0.16 2.90
C -0.83 -1.10 -1.52
H 1.56 1.72 4.28
H 1.55 2.05 1.64
H -2.92 -0.72 -1.17
C 1.13 -0.98 -0.11
H -2.13 0.48 -2.19
C 0.81 1.50 2.20

Rotational constants (GHz): 0.449, 0.265, 0.207